Vibrations (computed, gas phase, harmonic)

C=COB(O)c1nc(OCC)no1, C6H9BN2O4

Frequencies (harmonic, cm-1): 33, 60, 64, 80, 85, 119, 151, 195, 212, 254, 268, 355, 365, 384, 460, 541, 587, 638, 713, 724, 729, 765, 782, 821, 891, 909, 926, 948, 979, 1022, 1058, 1080, 1104, 1149, 1166, 1188, 1227, 1311, 1341, 1354, 1398, 1425, 1433, 1456, 1488, 1495, 1509, 1527, 1580, 1615, 1702, 3056, 3057, 3103, 3137, 3145, 3176, 3209, 3279, 3818
Zero-point energy: 103.9 kcal/mol
Entropy at 298.15 K (vibrations below 60 cm^-1 counted as 60): 483.2 J/(mol K)
Rotational constants (GHz): 3.255, 0.296, 0.272

C=COB(O)c1ncc(NN)cc1C#Cc1[nH]nnc1CCO, C13H15BN6O3

Frequencies (harmonic, cm-1): 12, 17, 22, 42, 48, 73, 84, 88, 99, 115, 136, 152, 166, 172, 178, 228, 243, 253, 291, 304, 309, 323, 356, 366, 426, 445, 460, 477, 491, 546, 553, 564, 585, 594, 617, 630, 648, 660, 677, 708, 725, 733, 746, 750, 776, 785, 874, 882, 899, 920, 937, 943, 953, 980, 985, 1022, 1074, 1078, 1103, 1109, 1119, 1151, 1161, 1184, 1205, 1223, 1231, 1244, 1250, 1263, 1315, 1332, 1336, 1351, 1365, 1372, 1386, 1395, 1424, 1431, 1454, 1461, 1472, 1493, 1506, 1519, 1525, 1596, 1618, 1637, 1692, 1698, 2291, 3001, 3050, 3098, 3101, 3167, 3176, 3202, 3218, 3271, 3484, 3549, 3598, 3662, 3732, 3738
Zero-point energy: 183.2 kcal/mol
Entropy at 298.15 K (vibrations below 60 cm^-1 counted as 60): 657.7 J/(mol K)
Rotational constants (GHz): 0.394, 0.128, 0.106

C=COB(O)c1nnn[nH]1, C3H5BN4O2

Frequencies (harmonic, cm-1): 55, 80, 86, 104, 205, 212, 332, 371, 475, 602, 629, 647, 717, 727, 740, 760, 889, 906, 978, 1004, 1062, 1069, 1082, 1092, 1165, 1239, 1268, 1341, 1397, 1408, 1433, 1484, 1580, 1702, 3176, 3213, 3280, 3662, 3820
Zero-point energy: 65.7 kcal/mol
Entropy at 298.15 K (vibrations below 60 cm^-1 counted as 60): 403.1 J/(mol K)
Rotational constants (GHz): 3.605, 0.726, 0.604

C=COB(OC(=O)OC)c1nnc(OCO)[nH]1, C7H10BN3O6

Frequencies (harmonic, cm-1): 25, 32, 38, 53, 61, 88, 89, 136, 144, 154, 155, 161, 215, 221, 305, 310, 325, 357, 436, 499, 550, 571, 588, 613, 636, 663, 694, 724, 730, 733, 754, 833, 889, 924, 954, 962, 995, 1031, 1054, 1078, 1084, 1116, 1146, 1156, 1188, 1190, 1228, 1272, 1305, 1315, 1353, 1382, 1425, 1435, 1452, 1461, 1483, 1499, 1501, 1509, 1520, 1547, 1630, 1702, 1847, 3066, 3071, 3158, 3175, 3183, 3189, 3210, 3278, 3662, 3727
Zero-point energy: 124.7 kcal/mol
Entropy at 298.15 K (vibrations below 60 cm^-1 counted as 60): 565.7 J/(mol K)
Rotational constants (GHz): 0.880, 0.215, 0.181

C=COB(OC(F)F)C1(C(C)=O)CCCC1, C10H15BF2O3

Frequencies (harmonic, cm-1): 28, 43, 51, 65, 71, 84, 104, 105, 116, 164, 184, 197, 216, 270, 321, 355, 367, 372, 444, 518, 534, 540, 570, 590, 634, 659, 719, 729, 739, 791, 850, 882, 889, 913, 926, 959, 980, 982, 993, 996, 1048, 1071, 1084, 1124, 1132, 1159, 1164, 1177, 1184, 1215, 1250, 1258, 1298, 1318, 1327, 1335, 1342, 1351, 1360, 1389, 1395, 1422, 1432, 1460, 1472, 1486, 1496, 1502, 1506, 1524, 1699, 1745, 3029, 3044, 3055, 3057, 3069, 3101, 3108, 3115, 3125, 3129, 3161, 3164, 3174, 3214, 3278
Zero-point energy: 156.5 kcal/mol
Entropy at 298.15 K (vibrations below 60 cm^-1 counted as 60): 556.6 J/(mol K)
Rotational constants (GHz): 0.548, 0.455, 0.342

C=COC(=O)C[C@@H](COC(F)(F)F)c1nc(B(O)O)no1, C9H10BF3N2O6

Frequencies (harmonic, cm-1): 10, 14, 25, 38, 42, 48, 63, 76, 82, 114, 128, 141, 146, 195, 202, 214, 256, 292, 343, 358, 413, 436, 442, 453, 474, 509, 555, 599, 602, 616, 626, 626, 628, 677, 713, 722, 736, 772, 836, 893, 894, 910, 913, 930, 950, 984, 990, 1012, 1033, 1051, 1063, 1093, 1114, 1141, 1167, 1198, 1201, 1228, 1245, 1255, 1274, 1301, 1317, 1321, 1350, 1357, 1407, 1419, 1430, 1448, 1477, 1501, 1528, 1546, 1615, 1702, 1812, 3054, 3066, 3075, 3126, 3132, 3177, 3240, 3280, 3854, 3868
Zero-point energy: 134.6 kcal/mol
Entropy at 298.15 K (vibrations below 60 cm^-1 counted as 60): 635.2 J/(mol K)
Rotational constants (GHz): 0.455, 0.146, 0.122